# Conformers of Clc1cccc(OC2CCCCC2)c1 (calculated, isolated molecules, atoms numbered as in the SMILES, hydrogens last, machine-learned potential, ±0.004 eV)

conformer	shape	relative energy (eV)
1	C5-C6-O7-C8 -180°; C6-O7-C8-C9 -79°; O7 on C8 equatorial	0.000
2	C5-C6-O7-C8 0°; C6-O7-C8-C9 -80°; O7 on C8 equatorial	0.010